## Calculated reaction enthalpies from bond strengths (gas phase, 298.15 K, bond dissociation enthalpies in kJ/mol, machine-learned potential, ±2 kJ/mol)

FC(F)(F)C1C=CCC1 + OO → O + OC1=CCCC1C(F)(F)F
Broken: H-C in FC(F)(F)C1C=CCC1 482.6, O-O in OO 209.5
Formed: H-O in O 496.4, C-O in OC1=CCCC1C(F)(F)F 474.5
ΔH = 692.1 - 970.9 = -278.8 kJ/mol

FC1C=CCC1 + CCl → C + FC1CCC=C1Cl
Broken: H-C in FC1C=CCC1 482.5, C-Cl in CCl 349.7
Formed: H-C in C 438.0, C-Cl in FC1CCC=C1Cl 415.6
ΔH = 832.2 - 853.6 = -21.4 kJ/mol